## Vibrations (calculated, isolated molecules, harmonic)

### C/N=C(\C#N)COC(F)(F)F, C5H5F3N2O

Frequencies (harmonic, cm-1): 30, 34, 68, 120, 133, 193, 226, 266, 302, 328, 433, 453, 496, 586, 618, 630, 668, 705, 742, 863, 991, 1068, 1113, 1128, 1162, 1201, 1225, 1271, 1316, 1325, 1406, 1444, 1492, 1500, 1508, 1700, 2271, 3032, 3091, 3120, 3131, 3155
Zero-point energy: 66.5 kcal/mol
Entropy at 298.15 K (vibrations below 60 cm^-1 counted as 60): 436.5 J/(mol K)
Rotational constants (GHz): 1.938, 0.708, 0.628

### C/N=C(\C#N)COc1ccccc1, C10H10N2O

Frequencies (harmonic, cm-1): 23, 36, 68, 118, 128, 179, 210, 244, 268, 316, 353, 420, 448, 495, 517, 564, 604, 623, 697, 704, 746, 765, 797, 838, 907, 981, 990, 999, 1015, 1044, 1064, 1101, 1115, 1128, 1159, 1172, 1199, 1233, 1271, 1293, 1335, 1363, 1395, 1443, 1492, 1493, 1502, 1508, 1534, 1639, 1652, 1698, 2268, 3031, 3064, 3118, 3121, 3127, 3186, 3194, 3207, 3214, 3218
Zero-point energy: 113.8 kcal/mol
Entropy at 298.15 K (vibrations below 60 cm^-1 counted as 60): 456.9 J/(mol K)
Rotational constants (GHz): 1.419, 0.506, 0.457

### C/N=C(\C#N)CSC, C5H8N2S

Frequencies (harmonic, cm-1): 41, 79, 109, 120, 149, 185, 237, 272, 322, 339, 462, 611, 671, 725, 730, 779, 871, 980, 991, 1060, 1123, 1140, 1193, 1253, 1283, 1363, 1444, 1454, 1474, 1487, 1493, 1508, 1687, 2267, 3029, 3049, 3072, 3115, 3125, 3138, 3141, 3152
Zero-point energy: 78.2 kcal/mol
Entropy at 298.15 K (vibrations below 60 cm^-1 counted as 60): 411.4 J/(mol K)
Rotational constants (GHz): 2.435, 1.195, 0.942